Calculated geometry of C1C[C@@H]2CC[C@H]3CCNCOC[C@@]23C1, C12H21NO (isolated molecules, Å, at the energy minimum)

Rotational constants (GHz): 1.264, 0.542, 0.515

35
C12H21NO
C 0.231 -1.397 -2.481
H -1.543 1.537 0.899
H 0.383 2.387 -0.375
H 0.806 -2.739 -0.947
H -1.340 0.676 -3.383
H -1.903 -0.897 -0.597
H -1.630 -2.373 0.345
H 0.885 -0.194 -4.019
H 1.333 1.163 -1.245
C -0.382 0.925 -2.912
C 0.983 0.565 2.836
C 0.310 0.432 0.503
C -1.742 -0.518 1.518
H -2.810 -0.329 1.623
C -0.358 1.289 2.719
O -0.709 1.114 -1.562
H 0.015 1.839 -3.369
C -1.384 -1.313 0.266
C 1.532 0.660 1.413
H -1.418 -1.072 2.404
H 0.629 -2.173 -3.137
H -0.180 2.366 2.668
H 1.646 0.998 3.583
H -1.028 1.105 3.560
H 1.860 -1.353 -1.101
C 0.121 -1.069 0.153
N 0.615 -0.107 -3.052
H -0.858 -1.517 -2.471
C 0.809 -1.654 -1.086
C 0.403 1.342 -0.705
H 2.335 -0.050 1.204
H 1.934 1.665 1.252
H 0.568 -1.607 0.999
H 0.820 -0.481 3.106
C -0.931 0.780 1.392